## Calculated dissociation curves (isolated molecules, molecules kept rigid in the shapes that they have in contact, zero with the same shapes far apart, ±0.4 kJ/mol)

### C=C(O)CC=O and CBr (bromomethane), H···Br

distance (Å): interaction energy (kJ/mol)
2.54: -8
2.74: -17
2.94: -20
3.14: -18
3.34: -16
3.64: -12
3.94: -9
4.44: -6
4.94: -4
5.94: -2
6.94: -1
8.94: 0

### COC (dimethyl ether) and CC(=O)O (acetic acid), O···H

1.34: -6
1.54: -35
1.74: -41
1.94: -38
2.14: -32
2.44: -24
2.74: -17
3.24: -9
3.74: -6
4.74: -2
5.74: -1
7.74: 0

### N#C[C@@H](N)CF and COC (dimethyl ether), N···O

2.58: -12
2.78: -26
2.98: -29
3.18: -27
3.38: -24
3.68: -18
3.98: -14
4.48: -8
4.98: -5
5.98: -2
6.98: -1
8.98: 0

### N#CCC(=N)N and Oc1ccccc1 (phenol), N···H

1.43: -22
1.63: -47
1.83: -52
2.03: -49
2.23: -43
2.53: -33
2.83: -25
3.33: -15
3.83: -9
4.83: -3
5.83: -1
7.83: 0